# Tautomeric equilibria (calculated, gas phase, 298.15 K, ±0.02 eV)

tautomer A: tautomer B; ΔH (A to B) (eV); ΔG (A to B) (eV); B at equilibrium (%)
CC(O)=CCc1ccccc1: C=C(O)CCc1ccccc1; 0.055; 0.062; 8
CC(=O)CCc1ccccc1: C=C(O)CCc1ccccc1; 0.511; 0.527; <1
N#CC(O)=C(O)OC=CO: N#CC(O)C(=O)OCC=O; -1.242; -1.209; >99
N#CC(O)=C(O)OCC=O: N#CC(O)C(=O)OCC=O; -0.784; -0.810; >99
N#CC(=O)C(O)OC=CO: N#CC(O)C(=O)OCC=O; -1.006; -0.988; >99
N#CC(=O)C(O)OCC=O: N#CC(O)C(=O)OCC=O; -0.773; -0.767; >99
C=CSC(C=C)OC(=C)O: C=CSC(C=C)OC(C)=O; -1.157; -1.175; >99
CN(C)CC#CC=CO: CN(C)CC#CCC=O; -0.053; -0.084; 96